Geometry (calculated, gas phase, Å, at the energy minimum):

28
C8H16N2OSi
H 3.3590 1.4886 -1.1335
C -2.2238 -3.7580 -0.1227
H 2.4119 -0.1928 1.3046
C -3.2846 -4.0830 -1.1333
O -1.8584 -4.5152 0.7536
N -1.6404 -2.5150 -0.2239
N -2.0181 -1.6306 -1.1782
H -4.0997 -3.3654 -1.0743
H 0.0927 3.3289 1.9710
H -0.9252 -2.3084 0.4586
C -0.3568 0.0254 -0.3861
H 2.6759 3.0865 -1.4294
Si 1.5398 1.9804 0.4754
C 0.1628 1.2557 -0.5580
H 1.7167 4.0121 1.8721
H -1.7853 0.1650 -2.0166
H 0.0389 -0.6024 0.4051
H 3.7908 2.8422 -0.0869
H -2.8777 -4.0221 -2.1402
H -3.6439 -5.0855 -0.9293
H 0.5739 4.2628 0.5547
H 2.8645 1.1307 2.3726
C 2.0537 0.7307 1.7619
C 2.9740 2.3859 -0.6483
H -0.2654 1.8503 -1.3649
C -1.4263 -0.4878 -1.2301
H 1.2300 0.4814 2.4323
C 0.9209 3.5396 1.2938
SMILES: CC(=O)N/N=C\C=C\[Si](C)(C)C

29
C12H14N2O
C 1.3382 0.3986 -0.5546
N -2.9339 -2.1827 0.3433
N -2.6062 -0.9284 -0.0612
H 4.0316 2.4496 1.2877
H 2.6041 0.8899 2.5415
H 4.0338 2.7458 -2.4266
C 3.2709 1.8833 0.7661
C 1.4697 0.2608 0.8308
C -5.0216 -1.9662 -0.9161
H 2.0390 1.3598 -2.3325
C 3.1219 2.0411 -0.6127
H -5.8924 -2.5699 -1.1452
C 2.1518 1.2771 -1.2593
C 3.9795 3.0116 -1.3728
H -1.0824 -1.7084 2.0978
H -4.5279 -1.6462 -1.8310
H -2.2762 -2.7729 0.8339
C -4.0876 -2.7992 -0.0875
H 4.9914 3.0376 -0.9724
C 0.6426 -0.6481 1.6280
H -1.2767 0.5602 0.0103
H 3.5718 4.0210 -1.3046
H 0.6225 -0.2090 -1.0900
O -4.2956 -3.9545 0.2230
C 2.4670 1.0031 1.4739
C -0.6382 -1.0025 1.4056
H 1.1252 -1.0620 2.5062
C -1.5117 -0.4231 0.3961
H -5.3104 -1.0664 -0.3778
SMILES: CC(=O)N/N=C\C=C/c1ccc(C)cc1

15
C5H7NO2
C -1.1072 1.5649 0.2662
H -1.9941 -0.3282 -0.3400
N -3.4149 1.1808 -0.1082
C 1.9806 -1.9313 -0.2531
C 1.8109 -0.4875 0.0962
O 2.6770 0.2795 0.4047
O 0.4890 -0.1419 0.0171
C 0.1645 1.1613 0.3161
H -1.3299 2.5936 0.5076
H 1.4007 -2.5414 0.4361
H -4.0769 0.4571 -0.3783
H 3.0300 -2.1944 -0.1973
C -2.2264 0.7073 -0.0929
H 1.5986 -2.1110 -1.2558
H 0.9983 1.7912 0.5817
SMILES: CC(=O)O/C=C\C=N